Computed bond dissociation enthalpy by substituent (gas phase, 298.15 K, machine-learned potential, ±2 kJ/mol)

substituent: molecule, product, bond dissociation enthalpy (kJ/mol)
- propargyl: C#CCCC(=O)OC(=O)CC#N, C#CC[CH]C(=O)OC(=O)CC#N + [H], 398
- cyano: N#CCC(=O)OC(=O)CC#N, N#C[CH]C(=O)OC(=O)CC#N + [H], 384
- 2-thienyl: N#CCC(=O)OC(=O)Cc1cccs1, N#CCC(=O)OC(=O)[CH]c1cccs1 + [H], 337
- dimethylphosphino: CP(C)CC(=O)OC(=O)CC#N, CP(C)[CH]C(=O)OC(=O)CC#N + [H], 376
- formyl: N#CCC(=O)OC(=O)CC=O, N#CCC(=O)OC(=O)[CH]C=O + [H], 388
- H: CC(=O)OC(=O)CC#N, [CH2]C(=O)OC(=O)CC#N + [H], 414

- chloro: ClC1=NOCC1, ClC1=NOC[CH]1 + [H], 351
- 4-aminophenyl: Nc1ccc(C2=NOCC2)cc1, Nc1ccc(C2=NOC[CH]2)cc1 + [H], 353
- phenyl: c1ccc(C2=NOCC2)cc1, [CH]1CON=C1c1ccccc1 + [H], 352
- propargyl: C#CCC1=NOCC1, C#CCC1=NOC[CH]1 + [H], 349
- hydroxymethyl: OCC1=NOCC1, OCC1=NOC[CH]1 + [H], 353
- methyl: CC1=NOCC1, CC1=NOC[CH]1 + [H], 351
- vinyl: C=CC1=NOCC1, C=CC1=NOC[CH]1 + [H], 358
- 4-methylphenyl: Cc1ccc(C2=NOCC2)cc1, Cc1ccc(C2=NOC[CH]2)cc1 + [H], 352
- trifluoromethyl: FC(F)(F)C1=NOCC1, FC(F)(F)C1=NOC[CH]1 + [H], 351
- 4-pyridyl: c1cc(C2=NOCC2)ccn1, [CH]1CON=C1c1ccncc1 + [H], 352
- trimethylsilyl: C[Si](C)(C)C1=NOCC1, C[Si](C)(C)C1=NOC[CH]1 + [H], 349
- H: C1=NOCC1, [CH]1C=NOC1 + [H], 346
- chloromethyl: ClCC1=NOCC1, ClCC1=NOC[CH]1 + [H], 354
- 4-fluorophenyl: Fc1ccc(C2=NOCC2)cc1, Fc1ccc(C2=NOC[CH]2)cc1 + [H], 352
- ethynyl: C#CC1=NOCC1, C#CC1=NOC[CH]1 + [H], 351
- phenoxy: c1ccc(OC2=NOCC2)cc1, [CH]1CON=C1Oc1ccccc1 + [H], 357
- 2-thienyl: c1csc(C2=NOCC2)c1, [CH]1CON=C1c1cccs1 + [H], 355
- cyano: N#CC1=NOCC1, N#CC1=NOC[CH]1 + [H], 350
- formyl: O=CC1=NOCC1, O=CC1=NOC[CH]1 + [H], 357
- 2-furyl: c1coc(C2=NOCC2)c1, [CH]1CON=C1c1ccco1 + [H], 350
- acetamido: CC(=O)NC1=NOCC1, CC(=O)NC1=NOC[CH]1 + [H], 348
- difluoromethyl: FC(F)C1=NOCC1, FC(F)C1=NOC[CH]1 + [H], 355
- 4-chlorophenyl: Clc1ccc(C2=NOCC2)cc1, Clc1ccc(C2=NOC[CH]2)cc1 + [H], 352
- acetyl: CC(=O)C1=NOCC1, CC(=O)C1=NOC[CH]1 + [H], 355
- cyclopropyl: C1CC(C2CC2)=NO1, [CH]1CON=C1C1CC1 + [H], 347
- mercapto: SC1=NOCC1, SC1=NOC[CH]1 + [H], 353
- propynyl: CC#CC1=NOCC1, CC#CC1=NOC[CH]1 + [H], 351
- methoxy: COC1=NOCC1, COC1=NOC[CH]1 + [H], 361
- 4-methoxyphenyl: COc1ccc(C2=NOCC2)cc1, COc1ccc(C2=NOC[CH]2)cc1 + [H], 352
- carboxymethyl: O=C(O)CC1=NOCC1, O=C(O)CC1=NOC[CH]1 + [H], 353
- nitro: O=[N+]([O-])C1=NOCC1, O=[N+]([O-])C1=NOC[CH]1 + [H], 352
- methylsulfonyl: CS(=O)(=O)C1=NOCC1, CS(=O)(=O)C1=NOC[CH]1 + [H], 356
- isopropenyl: C=C(C)C1=NOCC1, C=C(C)C1=NOC[CH]1 + [H], 359
- hydroxy: OC1=NOCC1, OC1=NOC[CH]1 + [H], 355
- carbamoyl: NC(=O)C1=NOCC1, NC(=O)C1=NOC[CH]1 + [H], 351
- methylsulfinyl: CS(=O)C1=NOCC1, CS(=O)C1=NOC[CH]1 + [H], 349
- allyl: C=CCC1=NOCC1, C=CCC1=NOC[CH]1 + [H], 351
- cyanomethyl: N#CCC1=NOCC1, N#CCC1=NOC[CH]1 + [H], 348
- silyl: [SiH3]C1=NOCC1, [SiH3]C1=NOC[CH]1 + [H], 349
- trifluoromethoxy: FC(F)(F)OC1=NOCC1, FC(F)(F)OC1=NOC[CH]1 + [H], 353

substituent: molecule | product | bond dissociation enthalpy (kJ/mol)
- benzyl: c1ccc(CCOCc2ccccc2)cc1 | [CH2]Cc1ccccc1 + [O]Cc1ccccc1 | 369
- amino: NCOCc1ccccc1 | [CH2]N + [O]Cc1ccccc1 | 351
- methyl: CCOCc1ccccc1 | [CH2]C + [O]Cc1ccccc1 | 360
- dimethylamino: CN(C)COCc1ccccc1 | [CH2]N(C)C + [O]Cc1ccccc1 | 342
- dihydroxyboryl: OB(O)COCc1ccccc1 | [CH2]B(O)O + [O]Cc1ccccc1 | 341
- tert-butyl: CC(C)(C)COCc1ccccc1 | [CH2]C(C)(C)C + [O]Cc1ccccc1 | 366
- acetoxy: CC(=O)OCOCc1ccccc1 | [CH2]OC(C)=O + [O]Cc1ccccc1 | 378
- nitro: O=[N+]([O-])COCc1ccccc1 | [CH2][N+](=O)[O-] + [O]Cc1ccccc1 | 365
- ethyl: CCCOCc1ccccc1 | [CH2]CC + [O]Cc1ccccc1 | 362
- methoxy: COCOCc1ccccc1 | [CH2]OC + [O]Cc1ccccc1 | 372
- 4-pyridyl: c1ccc(COCc2ccncc2)cc1 | [O]Cc1ccccc1 + [CH2]c1ccncc1 | 311
- chloro: ClCOCc1ccccc1 | [CH2]Cl + [O]Cc1ccccc1 | 364
- methylsulfonyl: CS(=O)(=O)COCc1ccccc1 | [CH2]S(C)(=O)=O + [O]Cc1ccccc1 | 368
- trifluoromethyl: FC(F)(F)COCc1ccccc1 | [CH2]C(F)(F)F + [O]Cc1ccccc1 | 358
- aminomethyl: NCCOCc1ccccc1 | [CH2]CN + [O]Cc1ccccc1 | 365
- methylthio: CSCOCc1ccccc1 | [CH2]SC + [O]Cc1ccccc1 | 334
- hydroxymethyl: OCCOCc1ccccc1 | [CH2]CO + [O]Cc1ccccc1 | 367
- carboxy: O=C(O)COCc1ccccc1 | [CH2]C(=O)O + [O]Cc1ccccc1 | 334
- acetamido: CC(=O)NCOCc1ccccc1 | [CH2]NC(C)=O + [O]Cc1ccccc1 | 354
- isopropyl: CC(C)COCc1ccccc1 | [CH2]C(C)C + [O]Cc1ccccc1 | 363
- acetyl: CC(=O)COCc1ccccc1 | [CH2]C(C)=O + [O]Cc1ccccc1 | 330
- mercapto: SCOCc1ccccc1 | [CH2]S + [O]Cc1ccccc1 | 339
- formyl: O=CCOCc1ccccc1 | [CH2]C=O + [O]Cc1ccccc1 | 322
- phenyl: c1ccc(COCc2ccccc2)cc1 | [CH2]c1ccccc1 + [O]Cc1ccccc1 | 309
- hydroxy: OCOCc1ccccc1 | [CH2]O + [O]Cc1ccccc1 | 374
- methoxycarbonyl: COC(=O)COCc1ccccc1 | [CH2]C(=O)OC + [O]Cc1ccccc1 | 334
- cyano: N#CCOCc1ccccc1 | [CH2]C#N + [O]Cc1ccccc1 | 319
- fluoro: FCOCc1ccccc1 | [CH2]F + [O]Cc1ccccc1 | 394
- ethynyl: C#CCOCc1ccccc1 | C#C[CH2] + [O]Cc1ccccc1 | 304
- carbamoyl: NC(=O)COCc1ccccc1 | [CH2]C(N)=O + [O]Cc1ccccc1 | 348
- bromo: BrCOCc1ccccc1 | [CH2]Br + [O]Cc1ccccc1 | 368
- H: methoxymethylbenzene, COCc1ccccc1 | [CH3] + [O]Cc1ccccc1 | 350
- cyclopropyl: c1ccc(COCC2CC2)cc1 | [O]Cc1ccccc1 + [CH2]C1CC1 | 349
- vinyl: C=CCOCc1ccccc1 | [CH2]C=C + [O]Cc1ccccc1 | 296